Molecules relaxed and distorted, calculated positions (Å). Atoms in the order of the SMILES, hydrogens last

## CP(C)[C@@H]1C[C@H]1/C=C\CC(=O)O

10.156 eV higher:
{"atoms": ["C", "P", "C", "C", "C", "C", "C", "C", "C", "C", "O", "O", "H", "H", "H", "H", "H", "H", "H", "H", "H", "H", "H", "H", "H", "H", "H"],
 "positions": [[-2.489, 1.125, -2.642], [-0.873, 1.06, -1.721], [-0.159, -0.431, -2.522], [-1.397, 0.332, -0.068], [-1.667, 1.408, 1.09], [-0.482, 0.763, 0.874], [-0.146, -0.399, 1.791], [0.712, -0.998, 2.217], [2.238, -0.484, 2.112], [2.793, -1.132, 0.756], [2.271, -1.219, -0.134], [4.158, -1.025, 0.886], [-3.306, 1.639, -2.124], [-2.44, 1.352, -3.857], [-3.124, 0.102, -2.615], [0.732, -0.883, -1.932], [-0.037, -0.432, -3.639], [-0.757, -1.278, -2.542], [-1.998, -0.423, -0.027], [-2.401, 1.316, 1.58], [-1.503, 2.289, 0.628], [0.587, 1.081, 0.57], [-1.316, -0.903, 2.176], [0.561, -1.794, 3.103], [2.067, 0.645, 2.152], [2.946, -0.512, 3.017], [4.549, -1.055, -0.152]]}

Relaxed:
{"atoms": ["C", "P", "C", "C", "C", "C", "C", "C", "C", "C", "O", "O", "H", "H", "H", "H", "H", "H", "H", "H", "H", "H", "H", "H", "H", "H", "H"],
 "positions": [[-2.559, 1.028, -2.628], [-0.91, 1.021, -1.815], [-0.232, -0.534, -2.511], [-1.392, 0.421, -0.173], [-1.638, 1.415, 0.927], [-0.383, 0.584, 0.95], [-0.258, -0.505, 1.928], [0.88, -0.952, 2.465], [2.243, -0.401, 2.169], [2.843, -0.917, 0.883], [2.239, -1.317, -0.075], [4.19, -0.837, 0.909], [-3.174, 1.816, -2.199], [-2.437, 1.233, -3.691], [-3.07, 0.071, -2.51], [0.671, -0.806, -1.966], [0.025, -0.381, -3.558], [-0.949, -1.353, -2.437], [-1.979, -0.492, -0.134], [-2.401, 1.178, 1.654], [-1.535, 2.464, 0.69], [0.526, 1.096, 0.67], [-1.186, -0.991, 2.212], [0.835, -1.787, 3.152], [2.214, 0.687, 2.064], [2.94, -0.61, 2.977], [4.494, -1.134, 0.042]]}

## O=[N+]([O-])CCO

1.507 eV higher:
{"atoms": ["O", "N", "O", "C", "C", "O", "H", "H", "H", "H", "H"],
 "positions": [[1.44, 0.267, -1.253], [1.555, 0.078, -0.159], [2.66, -0.065, 0.566], [0.287, -0.123, 0.682], [-1.106, 0.267, -0.047], [-1.316, -0.738, -1.064], [0.158, -1.147, 0.941], [0.168, 0.62, 1.502], [-1.064, 1.208, -0.44], [-1.96, 0.107, 0.555], [-0.691, -0.568, -1.713]]}

Relaxed:
{"atoms": ["O", "N", "O", "C", "C", "O", "H", "H", "H", "H", "H"],
 "positions": [[1.297, 0.331, -1.28], [1.431, 0.08, -0.088], [2.498, -0.032, 0.486], [0.196, -0.125, 0.737], [-1.064, 0.228, -0.017], [-1.345, -0.674, -1.059], [0.213, -1.177, 1.016], [0.338, 0.484, 1.626], [-1.004, 1.256, -0.379], [-1.893, 0.167, 0.686], [-0.668, -0.537, -1.729]]}

## C[C@@H](Cc1cccs1)OC(=O)CC1CC1

Relaxed:
{"atoms": ["C", "C", "C", "C", "C", "C", "C", "S", "O", "C", "O", "C", "C", "C", "C", "H", "H", "H", "H", "H", "H", "H", "H", "H", "H", "H", "H", "H", "H", "H", "H"],
 "positions": [[-2.534, -1.671, 1.85], [-1.207, -1.274, 1.245], [-0.57, -2.389, 0.429], [0.751, -1.992, -0.155], [1.922, -1.73, 0.503], [2.975, -1.336, -0.368], [2.586, -1.305, -1.676], [0.942, -1.751, -1.845], [-1.397, -0.176, 0.334], [-1.295, 1.06, 0.858], [-1.147, 1.279, 2.035], [-1.343, 2.105, -0.223], [-0.172, 1.944, -1.162], [1.192, 2.346, -0.683], [0.489, 3.162, -1.735], [-2.4, -2.51, 2.532], [-2.956, -0.838, 2.407], [-3.233, -1.966, 1.068], [-0.521, -0.943, 2.024], [-0.439, -3.253, 1.083], [-1.26, -2.686, -0.362], [2.027, -1.818, 1.575], [3.975, -1.095, -0.039], [3.175, -1.058, -2.542], [-2.284, 2.016, -0.767], [-1.314, 3.077, 0.266], [-0.211, 1.068, -1.793], [1.262, 2.766, 0.311], [2.03, 1.735, -0.982], [0.098, 4.125, -1.441], [0.858, 3.111, -2.748]]}

3.146 eV higher:
{"atoms": ["C", "C", "C", "C", "C", "C", "C", "S", "O", "C", "O", "C", "C", "C", "C", "H", "H", "H", "H", "H", "H", "H", "H", "H", "H", "H", "H", "H", "H", "H", "H"],
 "positions": [[-2.534, -1.671, 1.85], [-1.207, -1.274, 1.245], [-0.57, -2.389, 0.429], [0.751, -1.992, -0.155], [1.922, -1.73, 0.503], [2.975, -1.336, -0.368], [2.409, -1.378, -1.416], [0.942, -1.751, -1.845], [-1.397, -0.176, 0.334], [-1.295, 1.06, 0.858], [-1.147, 1.279, 2.035], [-1.343, 2.105, -0.223], [-0.172, 1.944, -1.162], [1.192, 2.346, -0.683], [0.489, 3.162, -1.735], [-2.4, -2.51, 2.532], [-2.956, -0.838, 2.407], [-3.233, -1.966, 1.068], [-0.521, -0.943, 2.024], [-0.439, -3.253, 1.083], [-1.26, -2.686, -0.362], [2.027, -1.818, 1.575], [3.975, -1.095, -0.039], [3.175, -1.058, -2.542], [-2.284, 2.016, -0.767], [-1.314, 3.077, 0.266], [-0.211, 1.068, -1.793], [1.262, 2.766, 0.311], [2.03, 1.735, -0.982], [0.098, 4.125, -1.441], [0.858, 3.111, -2.748]]}